**Reaction energies (computed, gas phase, 298.15 K, machine-learned potential, ±3 kJ/mol)**

reaction                                                                                                       ΔH (kJ/mol)  Gibbs energy of reaction (kJ/mol)
N#Cc1cccnc1C#N + methane, C → hydrogen cyanide, C#N + Cc1ncccc1C#N                                             -2           -6
N#Cc1cccnc1C#N + chlorine, ClCl → N#Cc1cc(Cl)cnc1C#N + hydrogen chloride, Cl                                   -111         -110
O=Cc1cccc(S(=O)(=O)NCCl)c1 + methane, C → formaldehyde, C=O + Cc1cccc(S(=O)(=O)NCCl)c1                         46           38
O=Cc1cccc(S(=O)(=O)NCCl)c1 + hydrogen cyanide, C#N → N#CC(O)c1cccc(S(=O)(=O)NCCl)c1                            -37          10
C=C(COC)COC=CN + chlorine, ClCl → C=C(COC)C(Cl)OC=CN + hydrogen chloride, Cl                                   -130         -129
C=C(COC)COC=CN + water, O → COCC(C)(O)COC=CN                                                                   -50          -3
C=CCNC(=O)CCc1ccccc1 + water, O → O=C(CCc1ccccc1)NCCCO                                                         -53          -1
C=CCNC(=O)CCc1ccccc1 + chlorine, ClCl → C=CCNC(=O)CC(Cl)c1ccccc1 + hydrogen chloride, Cl                       -119         -118
CCc1cocc1CO + chlorine, ClCl → CC(Cl)c1cocc1CO + hydrogen chloride, Cl                                         -129         -124
CCc1cocc1CO + nitric acid, O[N+](=O)[O-] → CCc1coc([N+](=O)[O-])c1CO + water, O                                -116         -108
CC(=O)Nc1ccccc1C=O + hydrogen, [H][H] → CC(=O)Nc1ccccc1CO                                                      -50          -15
CC(=O)Nc1ccccc1C=O + water, O → CC(=O)Nc1ccccc1C(O)O                                                           0            47
CC1CC(C(F)(F)F)C(=O)O1 + methane, C → CC1CC(C)C(=O)O1 + fluoroform, FC(F)F                                     18           10
CC1CC(C(F)(F)F)C(=O)O1 + chlorine, ClCl → O=C1OC(CCl)CC1C(F)(F)F + hydrogen chloride, Cl                       -111         -108
O=C(CC1CO1)N=Cc1ccc(Cl)cc1 + nitric acid, O[N+](=O)[O-] → O=C(CC1CO1)N=Cc1ccc(Cl)c([N+](=O)[O-])c1 + water, O  -92          -86
O=C(CC1CO1)N=Cc1ccc(Cl)cc1 + methane, C → C=NC(=O)CC1CO1 + Cc1ccc(Cl)cc1                                       46           34
O=Cc1ccnc(C(=O)O)n1 + chlorine, ClCl → O=Cc1cc(Cl)nc(C(=O)O)n1 + hydrogen chloride, Cl                         -122         -120
O=Cc1ccnc(C(=O)O)n1 + chlorine, ClCl → O=Cc1nc(C(=O)O)ncc1Cl + hydrogen chloride, Cl                           -96          -95
O=C1CC(CO)CCN1CO + methane, C → CC1CCN(CO)C(=O)C1 + methanol, CO                                               21           14
O=C1CC(CO)CCN1CO → O=CN1CCC(CO)CC1=O + hydrogen, [H][H]                                                        40           4
C#CCCC#C + methane, C → propyne, C#CC + ethylacetylene, C#CCC                                                  7            1
C#CCCC#C + methane, C → acetylene, C#C + C#CCCC                                                                27           26